**Conformers (calculated, isolated molecules, atoms numbered as in the SMILES, hydrogens last, ±0.4 kJ/mol)**

COC[C@@H](O)CC1CC1:

conformer	shape	ΔE (kJ/mol)
1	C1-O2-C3-C4 -176°; O2-C3-C4-O5 57°; C3-C4-O5-H16 -47°; C3-C4-C6-C7 176°; C4-C6-C7-C8 -85°; hydrogen bond O5-H···O2 2.24 Å	0.0
2	C1-O2-C3-C4 -174°; O2-C3-C4-O5 56°; C3-C4-O5-H16 -45°; C3-C4-C6-C7 65°; C4-C6-C7-C8 -91°; hydrogen bond O5-H···O2 2.20 Å	1.2
3	C1-O2-C3-C4 -177°; O2-C3-C4-O5 58°; C3-C4-O5-H16 -47°; C3-C4-C6-C7 66°; C4-C6-C7-C8 78°; hydrogen bond O5-H···O2 2.23 Å	1.7
4	C1-O2-C3-C4 -175°; O2-C3-C4-O5 57°; C3-C4-O5-H16 -47°; C3-C4-C6-C7 174°; C4-C6-C7-C8 86°; hydrogen bond O5-H···O2 2.24 Å	3.2
5	C1-O2-C3-C4 174°; O2-C3-C4-O5 -60°; C3-C4-O5-H16 49°; C3-C4-C6-C7 176°; C4-C6-C7-C8 -85°; hydrogen bond O5-H···O2 2.28 Å	3.7

COC[C@@H](O)CS:

conformer	shape	ΔE (kJ/mol)
1	C1-O2-C3-C4 -174°; O2-C3-C4-O5 58°; C3-C4-O5-H14 -44°; C3-C4-C6-S7 -60°; C4-C6-S7-H17 -56°; hydrogen bond O5-H···O2 2.22 Å	0.0
2	C1-O2-C3-C4 -176°; O2-C3-C4-O5 57°; C3-C4-O5-H14 -48°; C3-C4-C6-S7 175°; C4-C6-S7-H17 55°; hydrogen bond O5-H···O2 2.24 Å	0.3

COC[C@@H](O)N(C)C:

conformer	shape	ΔE (kJ/mol)
1	C1-O2-C3-C4 -177°; O2-C3-C4-O5 57°; C3-C4-O5-H15 -44°; C3-C4-N6-C7 -67°; hydrogen bond O5-H···O2 2.21 Å	0.0
2	C1-O2-C3-C4 171°; O2-C3-C4-O5 -42°; C3-C4-O5-H15 34°; C3-C4-N6-C7 -64°; hydrogen bond O5-H···O2 2.06 Å	1.2
3	C1-O2-C3-C4 -179°; O2-C3-C4-O5 178°; C3-C4-O5-H15 167°; C3-C4-N6-C7 -44°	4.0
4	C1-O2-C3-C4 172°; O2-C3-C4-O5 -64°; C3-C4-O5-H15 62°; C3-C4-N6-C7 170°	7.0

COC[C@@H](O)P(C)C:

conformer	shape	ΔE (kJ/mol)
1	C1-O2-C3-C4 -175°; O2-C3-C4-O5 55°; C3-C4-O5-H15 -44°; C3-C4-P6-C7 -178°; hydrogen bond O5-H···O2 2.20 Å	0.0
2	C1-O2-C3-C4 175°; O2-C3-C4-O5 -61°; C3-C4-O5-H15 47°; C3-C4-P6-C7 175°; hydrogen bond O5-H···O2 2.30 Å	2.3
3	C1-O2-C3-C4 78°; O2-C3-C4-O5 50°; C3-C4-O5-H15 -34°; C3-C4-P6-C7 -74°; hydrogen bond O5-H···O2 2.18 Å	3.9
4	C1-O2-C3-C4 174°; O2-C3-C4-O5 -62°; C3-C4-O5-H15 54°; C3-C4-P6-C7 163°	6.5

COC[C@@H](O)[S@@](C)=O:

conformer	shape	ΔE (kJ/mol)
1	C1-O2-C3-C4 177°; O2-C3-C4-O5 174°; C3-C4-O5-H15 86°; C3-C4-S6-C7 165°; hydrogen bond O5-H···O8 1.94 Å	0.0
2	C1-O2-C3-C4 179°; O2-C3-C4-O5 -179°; C3-C4-O5-H15 154°; C3-C4-S6-C7 97°; hydrogen bond O5-H···O8 1.98 Å	2.5
3	C1-O2-C3-C4 -86°; O2-C3-C4-O5 174°; C3-C4-O5-H15 86°; C3-C4-S6-C7 165°; hydrogen bond O5-H···O8 1.94 Å	7.1
4	C1-O2-C3-C4 -174°; O2-C3-C4-O5 69°; C3-C4-O5-H15 81°; C3-C4-S6-C7 166°; hydrogen bond O5-H···O8 2.03 Å	9.0
5	C1-O2-C3-C4 -86°; O2-C3-C4-O5 177°; C3-C4-O5-H15 159°; C3-C4-S6-C7 91°; hydrogen bond O5-H···O8 2.05 Å	10.0

COC[C@@H](O)[S@](C)=O:

conformer	shape	ΔE (kJ/mol)
1	C1-O2-C3-C4 -178°; O2-C3-C4-O5 -170°; C3-C4-O5-H15 157°; C3-C4-S6-C7 -48°; hydrogen bond O5-H···O8 1.94 Å	0.0
2	C1-O2-C3-C4 -179°; O2-C3-C4-O5 -49°; C3-C4-O5-H15 36°; C3-C4-S6-C7 169°; hydrogen bond O5-H···O2 2.13 Å	1.5
3	C1-O2-C3-C4 -73°; O2-C3-C4-O5 85°; C3-C4-O5-H15 162°; C3-C4-S6-C7 -53°; hydrogen bond O5-H···O8 2.02 Å	7.1
4	C1-O2-C3-C4 86°; O2-C3-C4-O5 -61°; C3-C4-O5-H15 169°; C3-C4-S6-C7 -62°; hydrogen bond O5-H···O8 2.06 Å	7.4
5	C1-O2-C3-C4 -178°; O2-C3-C4-O5 54°; C3-C4-O5-H15 -35°; C3-C4-S6-C7 177°; hydrogen bond O5-H···O2 2.16 Å	10.0